Proton affinities, computed (isolated molecules, 298.15 K, from a machine-learned potential, ±0.5 kcal/mol)

**C#CC1CCN(S(C)(=O)=O)CC1**

| ion formed | atom | proton affinity (kcal/mol) |
| --- | --- | --- |
| C#CC1CCN(S(C)(=O)=[OH+])CC1 | O | 198.4 |

**CSc1ccc2ccc(Cl)nc2c1**

| ion formed | atom | proton affinity (kcal/mol) |
| --- | --- | --- |
| CSc1ccc2ccc(Cl)[nH+]c2c1 | N | 224.3 |
| C[SH+]c1ccc2ccc(Cl)nc2c1 | S | 197.9 |

**NC1=CC2C=CCC1C2**

| ion formed | atom | proton affinity (kcal/mol) |
| --- | --- | --- |
| [NH3+]C1=CC2C=CCC1C2 | N | 212.1 |

**CCN1CCCCC1=O**

| ion formed | atom | proton affinity (kcal/mol) |
| --- | --- | --- |
| CCN1CCCCC1=[OH+] | O | 223.6 |

**CC(=O)NC(C)CCN**

| ion formed | atom | proton affinity (kcal/mol) |
| --- | --- | --- |
| CC(=O)NC(C)CC[NH3+] | N | 237.4 |
| CC(=[OH+])NC(C)CCN | O | 225.4 |

**NC(=O)COCC1CCC1**

| ion formed | atom | proton affinity (kcal/mol) |
| --- | --- | --- |
| NC(=[OH+])COCC1CCC1 | O | 212.4 |

**OCc1c[nH]c(C2CC2)n1**

| ion formed | atom | proton affinity (kcal/mol) |
| --- | --- | --- |
| OCc1c[nH]c(C2CC2)[nH+]1 | N | 234.5 |

**CC(=O)OC1CCCC(c2ccccc2)N1**

| ion formed | atom | proton affinity (kcal/mol) |
| --- | --- | --- |
| CC(=O)OC1CCCC(c2ccccc2)[NH2+]1 | N | 228.2 |

**Nc1cccc2cc[nH]c12**

| ion formed | atom | proton affinity (kcal/mol) |
| --- | --- | --- |
| [NH3+]c1cccc2cc[nH]c12 | N | 210.7 |

**N#CC(Cl)CC1CC1**

| ion formed | atom | proton affinity (kcal/mol) |
| --- | --- | --- |
| [NH+]#CC(Cl)CC1CC1 | N | 186.2 |

**COC(=CCC(C)=O)C1CC1**

| ion formed | atom | proton affinity (kcal/mol) |
| --- | --- | --- |
| COC(=CCC(C)=[OH+])C1CC1 | O | 214.9 |